# Reaction thermochemistry (computed, isolated molecules, 298.15 K, ±0.5 kcal/mol)

reaction	heat of reaction (kcal/mol)	Gibbs energy of reaction (kcal/mol)	log10 K
O=CC1C=COC=C1 + [H][H] -> OCC1C=COC=C1	-18.4	-9.2	6.8
OC(Cl)C1C=COC=C1 + Cl -> OCC1C=COC=C1 + ClCl	34.9	34.1	-25.0
OCC1C=COCC1Br -> OCC1C=COC=C1 + Br	14.2	3.0	-2.2
OCC1C=COC(Br)C1Br -> OCC1C=COC=C1 + BrBr	26.3	14.4	-10.5
SC1C=COCC1Br -> SC1C=COC=C1 + Br	12.3	1.1	-0.8
SC1C=COC(Br)C1Br -> SC1C=COC=C1 + BrBr	23.8	11.9	-8.7
SC1C=COCC1 -> SC1C=COC=C1 + [H][H]	24.9	15.8	-11.6
SC1C=COCC1Cl -> SC1C=COC=C1 + Cl	10.2	-1.0	0.7
[SiH3]C1C=COCC1Br -> [SiH3]C1C=COC=C1 + Br	13.8	2.8	-2.0
[SiH3]C1C=COC(Br)C1Br -> [SiH3]C1C=COC=C1 + BrBr	26.8	14.7	-10.8
OC1COC=CC1[SiH3] -> [SiH3]C1C=COC=C1 + O	8.4	-3.6	2.6
[SiH3]C1C=COCC1Cl -> [SiH3]C1C=COC=C1 + Cl	11.9	0.4	-0.3
ClC1CCCC(Br)C1 -> BrC1C=CCCC1 + Cl	15.9	4.7	-3.5
ClC1CCC=CC1Br + Cl -> BrC1C=CCCC1 + ClCl	30.6	30.0	-22.0
NC1C=CCCC1 + Br -> BrC1C=CCCC1 + N	-6.3	-6.9	5.0
ClC1(Br)C=CCCC1 + Cl -> BrC1C=CCCC1 + ClCl	27.5	26.8	-19.6